## Conformers (computed, gas phase, atoms numbered as in the SMILES, hydrogens last, from a machine-learned potential, ±0.4 kJ/mol)

### O=C[C@H]1C[C@H]1/C=C/B(O)O

| conformer | shape | energy above the lowest (kJ/mol) |
| --- | --- | --- |
| 1 | O1-C2-C3-C4 150°; C4-C5-C6-C7 -153°; C6-C7-B8-O9 178°; C7-B8-O9-H18 0°; C7-B8-O10-H19 179° | 0.00 |
| 2 | O1-C2-C3-C4 146°; C4-C5-C6-C7 -22°; C6-C7-B8-O9 -2°; C7-B8-O9-H18 180°; C7-B8-O10-H19 0° | 3.96 |
| 3 | O1-C2-C3-C4 150°; C4-C5-C6-C7 -152°; C6-C7-B8-O9 -1°; C7-B8-O9-H18 180°; C7-B8-O10-H19 -179° | 10.07 |
| 4 | O1-C2-C3-C4 147°; C4-C5-C6-C7 -24°; C6-C7-B8-O9 -14°; C7-B8-O9-H18 -3°; C7-B8-O10-H19 -1° | 15.51 |

### O=C[C@H]1C[C@H]1/C=C\B(O)O

| conformer | shape | energy above the lowest (kJ/mol) |
| --- | --- | --- |
| 1 | O1-C2-C3-C4 151°; C4-C5-C6-C7 -154°; C6-C7-B8-O9 -180°; C7-B8-O9-H18 0°; C7-B8-O10-H19 -180° | 0.00 |
| 2 | O1-C2-C3-C4 -177°; C4-C5-C6-C7 153°; C6-C7-B8-O9 129°; C7-B8-O9-H18 178°; C7-B8-O10-H19 -8°; hydrogen bond O10-H···O1 1.99 Å | 4.47 |
| 3 | O1-C2-C3-C4 149°; C4-C5-C6-C7 -155°; C6-C7-B8-O9 180°; C7-B8-O9-H18 179°; C7-B8-O10-H19 -179° | 11.36 |

### O=C[C@H]1C[C@@H]1/C=C/B(O)O

| conformer | shape | energy above the lowest (kJ/mol) |
| --- | --- | --- |
| 1 | O1-C2-C3-C4 -28°; C4-C5-C6-C7 150°; C6-C7-B8-O9 -1°; C7-B8-O9-H18 180°; C7-B8-O10-H19 0° | 0.00 |
| 2 | O1-C2-C3-C4 -31°; C4-C5-C6-C7 -80°; C6-C7-B8-O9 179°; C7-B8-O9-H18 0°; C7-B8-O10-H19 180° | 8.33 |
| 3 | O1-C2-C3-C4 -28°; C4-C5-C6-C7 151°; C6-C7-B8-O9 -164°; C7-B8-O9-H18 1°; C7-B8-O10-H19 4° | 12.72 |
| 4 | O1-C2-C3-C4 -30°; C4-C5-C6-C7 11°; C6-C7-B8-O9 -180°; C7-B8-O9-H18 180°; C7-B8-O10-H19 180° | 16.16 |